# Electron affinities of radicals (calculated, gas phase, 298.15 K, from a machine-learned potential, ±0.02 eV)

radical	anion	electron affinity (eV)
C=CC=C[C](C=O)CC(C)=O	C=CC=C[C-](C=O)CC(C)=O	2.099
C=CC=CC([CH]C(C)=O)C=O	C=CC=CC(C=O)[CH-]C(C)=O	2.421
[CH2]C(=O)CC(C=O)C=CC=C	C=CC=CC(C=O)CC([CH2-])=O	2.322
CC(C)(C)C[N]C(=O)CC(F)F	CC(C)(C)C[N-]C(=O)CC(F)F	3.132
CC(C)(C)CNC(=O)[CH]C(F)F	CC(C)(C)CNC(=O)[CH-]C(F)F	2.348